Calculated bond dissociation enthalpies of N#Cc1ccc([N+](=O)[O-])s1 (gas phase, 298.15 K, ±0.5 kcal/mol):

| bond | radicals formed | bond dissociation enthalpy (kcal/mol) |
| --- | --- | --- |
| C-N | N#Cc1cc[c]s1 + O=[N+][O-] | 71.9 |
| C-H | N#Cc1[c]cc([N+](=O)[O-])s1 + hydrogen atom, [H] | 117.7 |
| C-H | N#Cc1c[c]c([N+](=O)[O-])s1 + hydrogen atom, [H] | 119.3 |
| C-C | [C]#N + O=[N+]([O-])c1cc[c]s1 | 134.2 |